## Calculated proton affinities (gas phase, 298.15 K, machine-learned potential, ±0.018 eV)

### NC(=O)CS

ion formed	atom	proton affinity (eV)
NC(=[OH+])CS	O	9.002

### NCC(=O)Br

ion formed	atom	proton affinity (eV)
[NH3+]CC(=O)Br	N	8.844

### NCC(=O)C1CC1

ion formed	atom	proton affinity (eV)
[NH3+]CC(=O)C1CC1	N	9.574
NCC(=[OH+])C1CC1	O	9.356

### NCC(=O)CBr

ion formed	atom	proton affinity (eV)
[NH3+]CC(=O)CBr	N	9.293

### NCC(=O)CC1CC1

ion formed	atom	proton affinity (eV)
[NH3+]CC(=O)CC1CC1	N	9.555

### NCC(=O)CCl

ion formed	atom	proton affinity (eV)
[NH3+]CC(=O)CCl	N	9.312

### NCC(=O)CF

ion formed	atom	proton affinity (eV)
[NH3+]CC(=O)CF	N	9.264

### NCCC(=O)CCl

ion formed	atom	proton affinity (eV)
[NH3+]CCC(=O)CCl	N	9.594